Enthalpies of homolysis of OCC(CO)B(O)O (computed, isolated molecules, 298.15 K, ±0.5 kcal/mol)

bond	radicals formed	enthalpy of homolysis (kcal/mol)
C-C	[CH2]O + OC[CH]B(O)O	80.9
C-H	OC[C](CO)B(O)O + hydrogen atom ([H])	93.3
C-H	O[CH]C(CO)B(O)O + hydrogen atom ([H])	93.7
C-O	hydroxyl radical ([OH]) + [CH2]C(CO)B(O)O	95.2
C-B	OC[CH]CO + O[B]O	104.9
O-H	[O]CC(CO)B(O)O + hydrogen atom ([H])	106.3
O-H	[O]B(O)C(CO)CO + hydrogen atom ([H])	115.1
B-O	O[B]C(CO)CO + hydroxyl radical ([OH])	152.1